**Computed proton affinities (gas phase, 298.15 K, ±0.019 eV)**

CN=CCC1CC1

| ion formed | atom | proton affinity (eV) |
| --- | --- | --- |
| C[NH+]=CCC1CC1 | N | 9.917 |

NCC1CCCC1OO

| ion formed | atom | proton affinity (eV) |
| --- | --- | --- |
| [NH3+]CC1CCCC1OO | N | 9.847 |

COC(C(=O)O)C(=O)O

| ion formed | atom | proton affinity (eV) |
| --- | --- | --- |
| COC(C(=O)O)C(O)=[OH+] | O | 8.539 |
| C[OH+]C(C(=O)O)C(=O)O | O | 8.148 |

O=[N+]([O-])CCCCCS

| ion formed | atom | proton affinity (eV) |
| --- | --- | --- |
| O=[N+]([O-])CCCCC[SH2+] | S | 8.569 |

CN=C(C)C(F)F

| ion formed | atom | proton affinity (eV) |
| --- | --- | --- |
| C[NH+]=C(C)C(F)F | N | 9.372 |

CCc1nnn[nH]1

| ion formed | atom | proton affinity (eV) |
| --- | --- | --- |
| CCc1[nH]nn[nH+]1 | N | 9.128 |
| CCc1n[nH+]n[nH]1 | N | 9.033 |
| CCc1nn[nH+][nH]1 | N | 8.412 |

CNC1CC(C)C1(C)F

| ion formed | atom | proton affinity (eV) |
| --- | --- | --- |
| C[NH2+]C1CC(C)C1(C)F | N | 9.823 |

CSCCCCBr

| ion formed | atom | proton affinity (eV) |
| --- | --- | --- |
| C[SH+]CCCCBr | S | 8.721 |

Nc1cc(F)[nH]n1

| ion formed | atom | proton affinity (eV) |
| --- | --- | --- |
| Nc1cc(F)[nH][nH+]1 | N | 9.395 |
| [NH3+]c1cc(F)[nH]n1 | N | 8.937 |

C#CCCC(=NC)OC

| ion formed | atom | proton affinity (eV) |
| --- | --- | --- |
| C#CCCC(=[NH+]C)OC | N | 9.980 |

C#CC1CCSC1

| ion formed | atom | proton affinity (eV) |
| --- | --- | --- |
| C#CC1CC[SH+]C1 | S | 8.666 |